Proton affinities of C#CC(Cc1ccc(N)cc1)OC(C)=O (calculated, gas phase, 298.15 K, ±3 kJ/mol):

| ion formed | atom | proton affinity (kJ/mol) |
| --- | --- | --- |
| C#CC(Cc1ccc([NH3+])cc1)OC(C)=O | N | 889 |
| C#CC(Cc1ccc(N)cc1)[OH+]C(C)=O | O | 804 |